## Calculated conformers (isolated molecules, atoms numbered as in the SMILES, hydrogens last, machine-learned potential, ±0.1 kcal/mol)

### C#Cc1nc(C(=O)OC)c[nH]1

conformer	shape	relative energy (kcal/mol)
1	N4-C5-C6-O7 180°; C5-C6-O8-C9 180°	0.00
2	N4-C5-C6-O7 0°; C5-C6-O8-C9 -180°	0.88
3	N4-C5-C6-O7 -169°; C5-C6-O8-C9 9°	6.86

### Fc1cccc(C2CCC2)c1

conformer	shape	relative energy (kcal/mol)
1	C5-C6-C7-C8 -127°	0.00
2	C5-C6-C7-C8 -38°	0.13
3	C5-C6-C7-C8 17°	1.60
4	C5-C6-C7-C8 143°	1.88

### CC(=O)N[C@H]1C[C@@H](S(C)(=O)=O)C(=O)O1

conformer	shape	relative energy (kcal/mol)
1	C1-C2-N4-C5 170°; C2-N4-C5-C6 151°; C6-C7-S8-C9 177°; hydrogen bond N4-H···O10 2.05 Å	0.00
2	C1-C2-N4-C5 -15°; C2-N4-C5-C6 166°; C6-C7-S8-C9 174°; hydrogen bond N4-H···O10 2.12 Å	3.53
3	C1-C2-N4-C5 173°; C2-N4-C5-C6 151°; C6-C7-S8-C9 179°	3.84
4	C1-C2-N4-C5 -14°; C2-N4-C5-C6 168°; C6-C7-S8-C9 179°	5.79

### NCc1cccc(CO)c1N[C@H](O)Br

conformer	shape	relative energy (kcal/mol)
1	H15-N1-C2-C3 179°; N1-C2-C3-C4 128°; C6-C7-C8-O9 -126°; C7-C8-O9-H24 -51°; C7-C10-N11-C12 72°; hydrogen bond N11-H···N1 2.01 Å	0.00
2	H15-N1-C2-C3 177°; N1-C2-C3-C4 106°; C6-C7-C8-O9 26°; C7-C8-O9-H24 66°; C7-C10-N11-C12 -76°; hydrogen bond O13-H···N1 1.84 Å	0.03
3	H15-N1-C2-C3 172°; N1-C2-C3-C4 105°; C6-C7-C8-O9 -87°; C7-C8-O9-H24 -35°; C7-C10-N11-C12 -73°; hydrogen bond O13-H···N1 1.88 Å	0.08
4	H15-N1-C2-C3 58°; N1-C2-C3-C4 -144°; C6-C7-C8-O9 -131°; C7-C8-O9-H24 -37°; C7-C10-N11-C12 59°; hydrogen bond N11-H···N1 1.93 Å	1.46
5	H15-N1-C2-C3 63°; N1-C2-C3-C4 -122°; C6-C7-C8-O9 -95°; C7-C8-O9-H24 177°; C7-C10-N11-C12 -62°; hydrogen bond N11-H···N1 2.07 Å; hydrogen bond O13-H···O9 1.95 Å	3.91